Calculated bond strengths (gas phase, 298.15 K, some bonds left out, from a machine-learned potential, ±0.6 kcal/mol):

**COC(=O)Cc1ccc(F)cc1**

bond: radicals formed | bond dissociation enthalpy (kcal/mol)
- C-O: methyl radical ([CH3]) + [O]C(=O)Cc1ccc(F)cc1 | 87.6
- C-O: methoxy radical (C[O]) + O=[C]Cc1ccc(F)cc1 | 100.2
- C-C: CO[C]=O + [CH2]c1ccc(F)cc1 | 80.7
- C-C: [CH2]C(=O)OC + Fc1cc[c]cc1 | 99.0
- C-F: COC(=O)Cc1cc[c]cc1 + fluorine atom ([F]) | 126.6
- C-H: [CH2]OC(=O)Cc1ccc(F)cc1 + hydrogen atom ([H]) | 99.6
- C-H: COC(=O)[CH]c1ccc(F)cc1 + hydrogen atom ([H]) | 83.9
- C-H: COC(=O)Cc1[c]cc(F)cc1 + hydrogen atom ([H]) | 113.5
- C-H: COC(=O)Cc1c[c]c(F)cc1 + hydrogen atom ([H]) | 115.2

**CCOC(N(C)C)P(c1nnsn1)C(F)NC(C)=O**

- C-C: methyl radical ([CH3]) + [CH2]OC(N(C)C)P(c1nnsn1)C(F)NC(C)=O | 88.4
- C-O: CC[O] + CC(=O)NC(F)P([CH]N(C)C)c1nnsn1 | 76.1
- C-N: CCO[CH]P(c1nnsn1)C(F)NC(C)=O + C[N]C | 75.9
- C-N: CCOC([N]C)P(c1nnsn1)C(F)NC(C)=O + methyl radical ([CH3]) | 78.0
- C-P: CCO[CH]N(C)C + CC(=O)NC(F)[P]c1nnsn1 | 67.3
- C-P: CCOC([P]C(F)NC(C)=O)N(C)C + [c]1nnsn1 | 91.2
- C-P: CCOC([P]c1nnsn1)N(C)C + CC(=O)N[CH]F | 71.2
- C-F: CCOC(N(C)C)P([CH]NC(C)=O)c1nnsn1 + fluorine atom ([F]) | 104.7
- C-N: CCOC(N(C)C)P([CH]F)c1nnsn1 + CC([NH])=O | 98.1
- C-N: CCOC(N(C)C)P(c1nnsn1)C([NH])F + acetyl radical (C[C]=O) | 96.1
- C-C: CCOC(N(C)C)P(c1nnsn1)C(F)N[C]=O + methyl radical ([CH3]) | 89.5
- C-H: [CH2]COC(N(C)C)P(c1nnsn1)C(F)NC(C)=O + hydrogen atom ([H]) | 102.8
- C-H: C[CH]OC(N(C)C)P(c1nnsn1)C(F)NC(C)=O + hydrogen atom ([H]) | 95.4
- C-H: CCO[C](N(C)C)P(c1nnsn1)C(F)NC(C)=O + hydrogen atom ([H]) | 90.2
- C-H: [CH2]N(C)C(OCC)P(c1nnsn1)C(F)NC(C)=O + hydrogen atom ([H]) | 92.7
- C-H: CCOC(N(C)C)P([C](F)NC(C)=O)c1nnsn1 + hydrogen atom ([H]) | 99.2
- N-H: CCOC(N(C)C)P(c1nnsn1)C(F)[N]C(C)=O + hydrogen atom ([H]) | 111.1
- C-H: [CH2]C(=O)NC(F)P(c1nnsn1)C(OCC)N(C)C + hydrogen atom ([H]) | 98.9